Bond dissociation enthalpy by substituent, computed (isolated molecules, 298.15 K, ±0.6 kcal/mol):

| substituent | molecule | product | bond dissociation enthalpy (kcal/mol) |
| --- | --- | --- | --- |
| H | COCC(=O)Nc1ccccc1 | COCC(=O)Nc1[c]cccc1 + [H] | 113.2 |
| acetyl | COCC(=O)Nc1cccc(C(C)=O)c1 | COCC(=O)Nc1[c]ccc(C(C)=O)c1 + [H] | 113.4 |
| carbamoyl | COCC(=O)Nc1cccc(C(N)=O)c1 | COCC(=O)Nc1[c]ccc(C(N)=O)c1 + [H] | 113.4 |
| isopropyl | COCC(=O)Nc1cccc(C(C)C)c1 | COCC(=O)Nc1[c]ccc(C(C)C)c1 + [H] | 113.4 |
| ethyl | CCc1cccc(NC(=O)COC)c1 | CCc1cc[c]c(NC(=O)COC)c1 + [H] | 113.5 |
| vinyl | C=Cc1cccc(NC(=O)COC)c1 | C=Cc1cc[c]c(NC(=O)COC)c1 + [H] | 113.5 |
| methyl | COCC(=O)Nc1cccc(C)c1 | COCC(=O)Nc1[c]ccc(C)c1 + [H] | 113.5 |
| phenyl | COCC(=O)Nc1cccc(-c2ccccc2)c1 | COCC(=O)Nc1[c]ccc(-c2ccccc2)c1 + [H] | 113.5 |
| aminomethyl | COCC(=O)Nc1cccc(CN)c1 | COCC(=O)Nc1[c]ccc(CN)c1 + [H] | 113.5 |
| tert-butyl | COCC(=O)Nc1cccc(C(C)(C)C)c1 | COCC(=O)Nc1[c]ccc(C(C)(C)C)c1 + [H] | 113.5 |
| hydroxymethyl | COCC(=O)Nc1cccc(CO)c1 | COCC(=O)Nc1[c]ccc(CO)c1 + [H] | 113.6 |
| formyl | COCC(=O)Nc1cccc(C=O)c1 | COCC(=O)Nc1[c]ccc(C=O)c1 + [H] | 113.6 |
| carboxy | COCC(=O)Nc1cccc(C(=O)O)c1 | COCC(=O)Nc1[c]ccc(C(=O)O)c1 + [H] | 113.6 |
| methoxycarbonyl | COCC(=O)Nc1cccc(C(=O)OC)c1 | COCC(=O)Nc1[c]ccc(C(=O)OC)c1 + [H] | 113.6 |
| cyclopropyl | COCC(=O)Nc1cccc(C2CC2)c1 | COCC(=O)Nc1[c]ccc(C2CC2)c1 + [H] | 113.6 |
| methylsulfonyl | COCC(=O)Nc1cccc(S(C)(=O)=O)c1 | COCC(=O)Nc1[c]ccc(S(C)(=O)=O)c1 + [H] | 113.7 |
| ethynyl | C#Cc1cccc(NC(=O)COC)c1 | C#Cc1cc[c]c(NC(=O)COC)c1 + [H] | 113.8 |
| trifluoromethyl | COCC(=O)Nc1cccc(C(F)(F)F)c1 | COCC(=O)Nc1[c]ccc(C(F)(F)F)c1 + [H] | 113.8 |
| cyano | COCC(=O)Nc1cccc(C#N)c1 | COCC(=O)Nc1[c]ccc(C#N)c1 + [H] | 113.8 |
| acetoxy | COCC(=O)Nc1cccc(OC(C)=O)c1 | COCC(=O)Nc1[c]ccc(OC(C)=O)c1 + [H] | 113.9 |
| nitro | COCC(=O)Nc1cccc([N+](=O)[O-])c1 | COCC(=O)Nc1[c]ccc([N+](=O)[O-])c1 + [H] | 113.9 |
| bromo | COCC(=O)Nc1cccc(Br)c1 | COCC(=O)Nc1[c]ccc(Br)c1 + [H] | 113.9 |
| acetamido | COCC(=O)Nc1cccc(NC(C)=O)c1 | COCC(=O)Nc1[c]ccc(NC(C)=O)c1 + [H] | 114.0 |
| chloro | COCC(=O)Nc1cccc(Cl)c1 | COCC(=O)Nc1[c]ccc(Cl)c1 + [H] | 114.0 |
| mercapto | COCC(=O)Nc1cccc(S)c1 | COCC(=O)Nc1[c]ccc(S)c1 + [H] | 114.0 |
| methylthio | COCC(=O)Nc1cccc(SC)c1 | COCC(=O)Nc1[c]ccc(SC)c1 + [H] | 114.0 |
| fluoro | COCC(=O)Nc1cccc(F)c1 | COCC(=O)Nc1[c]ccc(F)c1 + [H] | 114.2 |
| methoxy | COCC(=O)Nc1cccc(OC)c1 | COCC(=O)Nc1[c]ccc(OC)c1 + [H] | 114.3 |
| amino | COCC(=O)Nc1cccc(N)c1 | COCC(=O)Nc1[c]ccc(N)c1 + [H] | 114.3 |
| hydroxy | COCC(=O)Nc1cccc(O)c1 | COCC(=O)Nc1[c]ccc(O)c1 + [H] | 114.3 |
| dimethylamino | COCC(=O)Nc1cccc(N(C)C)c1 | COCC(=O)Nc1[c]ccc(N(C)C)c1 + [H] | 114.4 |